Geometry and vibrations (computed, isolated molecules, Å, at the energy minimum)

**C[S@](=O)[C@@](N)(C#N)CO, C4H8N2O2S**

17
C4H8N2O2S
H 0.04 -0.06 -2.62
H 0.42 1.78 1.32
O -1.66 -1.42 0.18
H -1.53 -0.90 -2.63
H 2.26 -0.68 1.48
N 2.40 0.89 -1.34
H -0.87 1.44 0.15
O -0.99 0.50 2.00
H -1.57 -0.17 1.63
C -0.85 -0.29 -2.04
C 1.64 0.45 -0.59
C 0.66 -0.11 0.33
C -0.24 1.00 0.93
H 0.78 -0.80 2.22
H -1.35 0.61 -1.71
N 1.29 -0.92 1.35
S -0.42 -1.31 -0.63

Harmonic vibrations (cm^-1): 50, 123, 131, 164, 193, 203, 240, 266, 296, 328, 384, 413, 435, 497, 564, 638, 680, 709, 783, 904, 953, 962, 1013, 1037, 1077, 1120, 1190, 1263, 1318, 1337, 1390, 1455, 1468, 1470, 1507, 1644, 2282, 3042, 3053, 3103, 3157, 3166, 3508, 3621, 3664
Zero-point energy: 81.2 kcal/mol
Entropy at 298.15 K (vibrations below 60 cm^-1 counted as 60): 416.9 J/(mol K)
Rotational constants (GHz): 1.657, 1.427, 1.026

**c1ccc2c(c1)CCC[C@H]1CCO[C@H]21, C13H16O**

30
C13H16O
H 0.60 -2.27 3.68
C -0.71 -1.05 -2.60
H -1.53 -0.46 -0.71
H 1.39 2.08 -0.18
C -0.75 1.32 -1.64
H -0.03 -0.64 -3.35
C -0.16 -2.36 -2.05
H -1.65 1.53 -2.22
H -1.70 -1.16 -3.04
H 0.34 -2.98 -2.79
C 0.54 0.84 1.35
C 0.50 0.98 2.74
H -0.95 -2.95 -1.58
H 1.44 -0.03 -1.10
C 0.61 -0.62 -0.68
H 0.10 1.59 -2.27
C 0.60 -0.46 0.81
C 0.62 -1.56 1.66
O 0.80 -1.98 -1.06
H 0.46 1.98 3.16
H 0.49 0.01 4.65
H -1.63 1.98 0.22
C 0.52 -0.12 3.58
C 0.58 -1.40 3.04
C 0.51 2.06 0.48
C -0.75 2.20 -0.39
H 0.59 2.94 1.12
H -0.84 3.24 -0.71
C -0.69 -0.17 -1.36
H 0.68 -2.55 1.22

Harmonic vibrations (cm^-1): 64, 94, 134, 170, 217, 244, 302, 320, 341, 386, 422, 456, 502, 508, 576, 588, 637, 668, 747, 761, 782, 824, 860, 870, 890, 902, 918, 949, 966, 971, 1001, 1002, 1021, 1048, 1068, 1097, 1108, 1123, 1132, 1150, 1174, 1186, 1205, 1214, 1230, 1251, 1256, 1267, 1304, 1311, 1322, 1338, 1351, 1372, 1375, 1385, 1388, 1393, 1410, 1484, 1488, 1493, 1494, 1498, 1524, 1535, 1627, 1654, 2969, 3009, 3015, 3016, 3023, 3028, 3046, 3063, 3076, 3080, 3100, 3113, 3167, 3185, 3200, 3215
Zero-point energy: 165.3 kcal/mol
Entropy at 298.15 K (vibrations below 60 cm^-1 counted as 60): 430.4 J/(mol K)
Rotational constants (GHz): 1.112, 0.633, 0.433